## Effects of one substituent, computed (gas phase, 298.15 K, ±1.9 kJ/mol)

### Bond dissociation enthalpy

substituent,molecule,product,bond dissociation enthalpy (kJ/mol)
silyl,C=CCCC([SiH3])C=C,C=CC[CH]C([SiH3])C=C + [H],408
dimethylphosphino,C=CCCC(C=C)P(C)C,C=CC[CH]C(C=C)P(C)C + [H],414
allyl,C=CCCC(C=C)CC=C,C=CC[CH]C(C=C)CC=C + [H],416
propargyl,C#CCC(C=C)CCC=C,C#CCC([CH]CC=C)C=C + [H],416
4-fluorophenyl,C=CCCC(C=C)c1ccc(F)cc1,C=CC[CH]C(C=C)c1ccc(F)cc1 + [H],417
cyanomethyl,C=CCCC(C=C)CC#N,C=CC[CH]C(C=C)CC#N + [H],417
hydroxymethyl,C=CCCC(C=C)CO,C=CC[CH]C(C=C)CO + [H],418
methoxycarbonyl,C=CCCC(C=C)C(=O)OC,C=CC[CH]C(C=C)C(=O)OC + [H],418
ethynyl,C#CC(C=C)CCC=C,C#CC([CH]CC=C)C=C + [H],419
hydroxy,C=CCCC(O)C=C,C=CC[CH]C(O)C=C + [H],420
fluoro,C=CCCC(F)C=C,C=CC[CH]C(F)C=C + [H],421
methoxy,C=CCCC(C=C)OC,C=CC[CH]C(C=C)OC + [H],422

substituent,molecule,product,bond dissociation enthalpy (kJ/mol)
carbamoyl,NC(=O)C(N)C(=O)NCO,NC(=O)C(N)C(=O)N[CH]O + [H],383
acetyl,CC(=O)C(N)C(=O)NCO,CC(=O)C(N)C(=O)N[CH]O + [H],384
mercapto,NC(S)C(=O)NCO,NC(S)C(=O)N[CH]O + [H],385
acetamido,CC(=O)NC(N)C(=O)NCO,CC(=O)NC(N)C(=O)N[CH]O + [H],387
cyano,N#CC(N)C(=O)NCO,N#CC(N)C(=O)N[CH]O + [H],387
dimethylamino,CN(C)C(N)C(=O)NCO,CN(C)C(N)C(=O)N[CH]O + [H],387
nitro,NC(C(=O)NCO)[N+](=O)[O-],NC(C(=O)N[CH]O)[N+](=O)[O-] + [H],389
methylthio,CSC(N)C(=O)NCO,CSC(N)C(=O)N[CH]O + [H],391
trifluoromethyl,NC(C(=O)NCO)C(F)(F)F,NC(C(=O)N[CH]O)C(F)(F)F + [H],393
bromo,NC(Br)C(=O)NCO,NC(Br)C(=O)N[CH]O + [H],402
chloro,NC(Cl)C(=O)NCO,NC(Cl)C(=O)N[CH]O + [H],402
vinyl,C=CC(N)C(=O)NCO,C=CC(N)C(=O)N[CH]O + [H],403

### Deprotonation enthalpy

substituent,molecule,product,deprotonation enthalpy (kJ/mol)
nitro,NN1CCC([N+](=O)[O-])C1,NN1CC[C-]([N+](=O)[O-])C1,1471
formyl,NN1CCC(C=O)C1,NN1CC[C-](C=O)C1,1509
acetyl,CC(=O)C1CCN(N)C1,CC(=O)[C-]1CCN(N)C1,1522
carboxy,NN1CCC(C(=O)O)C1,NN1CC[C-](C(=O)O)C1,1526
methylsulfonyl,CS(=O)(=O)C1CCN(N)C1,CS(=O)(=O)[C-]1CCN(N)C1,1531
methoxycarbonyl,COC(=O)C1CCN(N)C1,COC(=O)[C-]1CCN(N)C1,1536
cyano,N#CC1CCN(N)C1,N#C[C-]1CCN(N)C1,1550
carbamoyl,NC(=O)C1CCN(N)C1,NC(=O)[C-]1CCN(N)C1,1558